Deprotonation enthalpies, calculated (isolated molecules, 298.15 K, from a machine-learned potential, ±0.5 kcal/mol):

CC(=O)CN=CCC#N

| ion formed | atom | deprotonation enthalpy (kcal/mol) |
| --- | --- | --- |
| CC(=O)CN=C[CH-]C#N | C | 336.2 |
| CC(=O)[CH-]N=CCC#N | C | 342.4 |
| [CH2-]C(=O)CN=CCC#N | C | 353.9 |

CC(=O)CN=CCC=O

| ion formed | atom | deprotonation enthalpy (kcal/mol) |
| --- | --- | --- |
| CC(=O)CN=C[CH-]C=O | C | 336.1 |
| CC(=O)[CH-]N=CCC=O | C | 349.5 |
| [CH2-]C(=O)CN=CCC=O | C | 356.5 |